Calculated geometry of CS(=O)(=O)c1cc2nc[nH]c2cn1, C7H7N3O2S (isolated molecules, Å, at the energy minimum):

20
CS(=O)(=O)c1cc2nc[nH]c2cn1
C 0.92 0.38 -0.71
H -1.52 -3.42 -2.29
N -0.61 -0.86 0.73
N 1.52 2.66 0.18
C -1.50 -2.52 -1.67
O 0.79 -1.75 -2.66
H -0.14 2.75 2.91
C 0.09 1.30 1.35
S 0.20 -2.16 -1.41
C 1.12 3.24 1.28
H -1.96 -1.68 -2.20
H -1.97 -2.69 -0.71
C 0.88 1.43 0.20
C -0.65 0.15 1.59
H 1.49 0.39 -1.63
N 0.27 2.49 2.03
H 1.43 4.23 1.59
C 0.16 -0.73 -0.36
O 0.78 -3.25 -0.67
H -1.28 0.04 2.47

Rotational constants (GHz): 2.018, 0.432, 0.385